Calculated electron affinities of radicals (isolated molecules, 298.15 K, ±2 kJ/mol)

radical,anion,electron affinity (kJ/mol)
C[C](CC(C)C)C(N)=O,C[C-](CC(C)C)C(N)=O,126.2
CC(C)CC(C)C([NH])=O,CC(C)CC(C)C([NH-])=O,279.8
C=C[CH]C(=O)Nc1cccc(C#N)c1,C=C[CH-]C(=O)Nc1cccc(C#N)c1,219.7
C=CCC(=O)[N]c1cccc(C#N)c1,C=CCC(=O)[N-]c1cccc(C#N)c1,318.6